# Electron affinities of radicals (computed, isolated molecules, 298.15 K, machine-learned potential, ±2 kJ/mol)

radical: anion | electron affinity (kJ/mol)
CO[C](N)C(=O)OCC(C)(C)C: CO[C-](N)C(=O)OCC(C)(C)C | 101.5
CO[C](N)C(=O)OCC#N: CO[C-](N)C(=O)OCC#N | 141.3
COC([NH])C(=O)OCC(C)(C)C: COC([NH-])C(=O)OCC(C)(C)C | 171.1
COC(N)C(=O)O[CH]C#N: COC(N)C(=O)O[CH-]C#N | 187.4
CO[C](N)C(=O)OCC(=O)O: CO[C-](N)C(=O)OCC(=O)O | 191.1
COC(N)C(=O)O[CH]C(=O)O: COC(N)C(=O)O[CH-]C(=O)O | 204.9
COC([NH])C(=O)OCC#N: COC([NH-])C(=O)OCC#N | 204.9
COC(N)C(=O)OCC([O])=O: COC(N)C(=O)OCC(=O)[O-] | 390.6